Isomers, computed (isolated molecules, 298.15 K):

C8H16O2 (±0.009 eV):

isomer: enthalpy above the lowest of these (eV)
COC/C=C(/O)CC(C)C: 0.167
COC/C=C(\O)CC(C)C: 0.000

C10H8FNO (±0.02 eV):

Fc1cc(Cc2ccccc2)no1: 1.613
Fc1cc(Cc2ccccc2)on1: 1.581
N#Cc1c(F)cc(CO)c2c1CC2: 1.559
Cc1ccc(-c2cc(F)on2)cc1: 1.474
Fc1coc(Cc2ccccc2)n1: 0.595
Fc1nc(Cc2ccccc2)co1: 0.538
OCc1nccc2ccc(F)cc12: 0.000

C16H20FNO2S (±0.013 eV):

CC(=O)N[C@@H]1C[C@@](F)(C(=O)c2ccsc2)[C@H]2CC[C@@H]2[C@@H]1C: 0.258
CC(=O)N[C@@H]1C[C@@](F)(C(=O)c2ccsc2)[C@H]2CC[C@@H]2[C@H]1C: 0.182
CC(=O)N[C@@H]1C[C@@](F)(C(=O)c2ccsc2)[C@@H]2CC[C@@H]2[C@@H]1C: 0.067
CC(=O)N[C@@H]1C[C@@](F)(C(=O)c2ccsc2)[C@@H]2CC[C@@H]2[C@H]1C: 0.000

C11H18O (±0.01 eV):

C=CC/C=C\[C@@H](OC=C)C(C)C: 0.044
C=CC/C=C/[C@@H](OC=C)C(C)C: 0.000

C16H24N2O (±0.013 eV):

CNc1ccc([C@@H](O)[C@]23CCCC[C@@H]2NCC3)cc1: 0.254
CNc1ccc([C@@H](O)[C@@]23CCCC[C@H]2NCC3)cc1: 0.092
CNc1ccc([C@@H](O)[C@@]23CCCC[C@@H]2NCC3)cc1: 0.063
CNc1ccc([C@@H](O)[C@]23CCCC[C@H]2NCC3)cc1: 0.000

C12H18N2O (±0.03 eV):

CN(C)/C=C/N(C)COc1ccccc1: 2.174
COCCN(C)/C=C/c1ccc(N)cc1: 1.689
Nc1ccc(C[C@@](N)(O)C2CCC2)cc1: 0.772
CN(C)CN(C)C(=O)Cc1ccccc1: 0.684
CN(CCN)C(=O)CCc1ccccc1: 0.267
CN(CCc1ccccc1)C(=O)CCN: 0.180
Cc1ccc(CN(C)C(=O)CCN)cc1: 0.161
CCCN(C)C(=O)Cc1ccc(N)cc1: 0.000

C15H23N3O4S (±0.014 eV):

CCO[C@@H](O[C@H]1CCCc2nncnc21)S(=O)(=O)C1CCCC1: 0.021
CCO[C@@H](O[C@@H]1CCCc2nncnc21)S(=O)(=O)C1CCCC1: 0.000

C12H20 (±0.02 eV):

CC(C)(C)[C@@H]1C=C(C2CCC2)C1: 1.438
C=C(C)/C=C(\C1CC1)C(C)(C)C: 1.316
C=CC[C@@H]1C[C@H]1/C=C/C(C)(C)C: 1.261
C1CC1[C@H]1CC[C@H](C2CC2)CC1: 0.871
CC#C[C@@H]1CC[C@H](C(C)(C)C)C1: 0.794
C#CC[C@H]1CC[C@H](C(C)C)CC1: 0.791
C=CC[C@H]1CC[C@H](C2CC2)CC1: 0.644
CC(C)(C)[C@@H]1CCC=C1C1CC1: 0.632
CC(C)(C)C1=CCC[C@@H]1C1CC1: 0.621
CC(C)C1=CCC[C@@H]1C1CCC1: 0.543
C=C(C)[C@H]1CC[C@H](C2CC2)CC1: 0.522
C1CC([C@@H]2C[C@H]3CCC[C@@H]2C3)C1: 0.000